Calculated positions (bohr), displacements from the relaxed shape (bohr), forces (hartree/bohr, ±0.00018) and work on the way back, half of force times distance (hartree), distorted molecules. Atoms in the order of the SMILES, hydrogens last

## C=C[C@@H](N/C=C\CF)C(N)=O

atom x y z dx dy dz Fx Fy Fz work
C1 0.209 4.199 -2.039 -0.024 -0.005 -0.058 -0.0070 0.0010 0.0427 0.0012
C2 -0.447 4.035 0.468 0.000 -0.011 0.031 0.0116 0.0077 -0.0441 0.0007
C3 -0.885 1.583 1.789 0.042 -0.012 -0.013 -0.0108 0.0136 0.0174 0.0004
N4 -0.195 -0.614 0.398 0.002 0.030 -0.004 0.0210 0.0056 0.0038 -0.0001
C5 -1.983 -1.723 -1.092 -0.002 0.056 0.053 0.0025 -0.0271 -0.0286 0.0015
C6 -1.424 -3.403 -2.952 0.029 -0.020 0.083 -0.0260 -0.0050 -0.0154 0.0010
C7 1.226 -4.126 -3.715 0.041 -0.028 -0.021 -0.0187 0.0204 0.0544 0.0012
F8 2.631 -1.955 -4.117 -0.036 -0.018 0.042 0.0106 0.0088 -0.0038 0.0003
C9 0.316 1.702 4.434 0.051 -0.013 -0.011 -0.0280 0.0592 0.0104 0.0012
N10 1.503 -0.316 5.122 -0.034 0.060 -0.046 0.0384 -0.0578 0.0346 0.0032
O11 0.074 3.560 5.855 0.057 -0.023 0.097 0.0006 -0.0180 -0.0255 0.0010
H12 0.545 6.045 -2.858 -0.016 0.020 -0.017 -0.0008 -0.0040 -0.0011 0.0000
H13 0.499 2.519 -3.162 0.024 -0.034 0.000 -0.0014 0.0016 -0.0031 0.0000
H14 -0.650 5.721 1.608 0.026 -0.002 0.025 -0.0009 -0.0010 -0.0002 0.0000
H15 -2.909 1.430 2.211 0.044 -0.016 0.025 0.0006 0.0008 0.0002 0.0000
H16 1.515 -0.368 -0.453 0.005 0.094 -0.018 -0.0065 -0.0060 0.0005 0.0003
H17 -3.936 -1.271 -0.712 -0.016 0.049 -0.020 0.0000 0.0015 0.0028 0.0000
H18 -3.046 -4.201 -4.089 -0.053 -0.027 0.019 0.0224 0.0109 0.0167 0.0006
H19 2.129 -5.144 -2.150 0.002 -0.055 -0.003 0.0022 0.0012 -0.0032 0.0000
H20 1.295 -5.215 -5.322 0.029 0.043 0.064 -0.0004 -0.0237 -0.0379 0.0017
H21 1.476 -1.921 4.113 -0.022 -0.001 0.044 -0.0020 0.0030 -0.0065 0.0001
H22 2.215 -0.463 6.915 0.004 -0.013 -0.023 -0.0075 0.0073 -0.0141 -0.0001

Sum of the work: 0.0144 hartree. Energy above the relaxed shape: 0.0142 hartree

## CC#C[C@@H]1C(=O)OC[C@H]1OC(F)(F)F

atom x y z dx dy dz Fx Fy Fz work
C1 0.823 5.838 4.316 0.027 -0.011 0.000 0.0069 0.0601 -0.0290 0.0002
C2 0.822 3.487 3.047 -0.062 0.064 0.041 0.0068 -0.0627 -0.0324 0.0029
C3 1.001 1.428 1.988 0.019 0.028 0.023 -0.0121 0.0178 0.0139 -0.0003
C4 1.078 -1.056 0.668 -0.023 -0.056 0.059 -0.0036 0.0583 -0.0458 0.0029
C5 3.447 -1.101 -0.861 -0.157 0.071 -0.019 0.1319 -0.0458 0.0326 0.0123
O6 5.594 -1.839 0.034 -0.025 -0.065 0.083 -0.0947 0.0368 -0.0443 0.0019
O7 3.153 -0.439 -3.318 -0.045 0.060 -0.036 0.0017 -0.0062 0.0272 0.0007
C8 0.522 0.118 -3.697 -0.080 -0.032 -0.019 0.0217 0.0401 0.0332 0.0018
C9 -0.814 -1.239 -1.537 0.026 -0.154 -0.011 -0.0202 0.0673 0.0113 0.0055
O10 -1.206 -3.745 -2.237 0.101 -0.088 0.022 0.0245 0.0098 -0.0207 -0.0006
C11 -3.233 -4.673 -1.284 0.145 0.039 -0.039 -0.0613 -0.0449 0.0252 0.0058
F12 -3.576 -7.008 -1.969 -0.093 0.080 0.001 0.0211 -0.0368 -0.0162 0.0025
F13 -5.400 -3.633 -1.921 0.098 -0.081 0.069 -0.0165 0.0407 -0.0189 0.0031
F14 -3.317 -4.688 1.214 0.052 -0.055 -0.069 0.0163 0.0088 0.0291 0.0008
H15 -0.983 6.327 5.080 0.109 0.113 0.036 -0.0145 0.0015 0.0014 0.0007
H16 2.090 5.888 5.865 -0.022 0.032 -0.028 0.0168 -0.0019 0.0128 0.0004
H17 1.392 7.499 2.933 0.085 0.122 -0.108 -0.0106 -0.0341 0.0274 0.0040
H18 0.932 -2.618 1.788 0.002 -0.023 -0.102 -0.0002 -0.0376 0.0361 0.0014
H19 0.128 -0.572 -5.475 0.100 0.002 0.033 -0.0176 -0.0134 -0.0366 0.0015
H20 0.392 2.274 -3.636 -0.008 0.077 -0.027 -0.0081 -0.0311 0.0017 0.0012
H21 -2.552 -0.082 -1.043 0.051 0.049 0.043 0.0118 -0.0266 -0.0081 0.0005

Sum of the work: 0.0493 hartree. Energy above the relaxed shape: 0.0503 hartree

## C[S@@](=O)[C@@H]1CC[C@@H](C(C)(C)C)C1

atom x y z dx dy dz Fx Fy Fz work
C1 1.598 -5.212 6.711 0.056 -0.383 0.132 -0.0852 0.0788 -0.0227 0.0190
S2 2.040 -1.635 5.089 -0.125 0.114 -0.204 -0.0778 -0.0171 0.1378 0.0102
O3 4.210 -2.076 3.771 -0.208 -0.054 0.129 0.1580 -0.0140 -0.0906 0.0219
C4 -0.293 -1.625 3.045 0.279 -0.065 -0.188 -0.1620 0.0316 0.0147 0.0250
C5 -0.389 -3.408 0.849 0.140 0.179 -0.297 -0.0476 -0.1266 0.0680 0.0248
C6 -1.220 -2.098 -1.465 -0.157 0.039 -0.166 0.1959 0.0012 0.0588 0.0202
C7 0.356 0.249 -0.990 0.104 -0.150 -0.132 -0.1429 0.0872 -0.0139 0.0131
C8 -0.143 2.461 -2.986 0.078 -0.029 -0.165 -0.0131 0.0249 0.0671 0.0064
C9 0.963 1.813 -5.551 0.130 0.181 -0.180 -0.0008 -0.0549 0.0353 0.0082
C10 -3.267 3.051 -3.064 -0.244 -0.061 0.074 0.0888 -0.0408 -0.1522 0.0152
C11 1.233 5.104 -1.903 0.050 0.225 0.101 0.0184 -0.1244 0.0404 0.0115
C12 -0.852 0.915 1.777 -0.331 -0.101 -0.090 0.3264 -0.0391 0.0115 0.0526
H13 1.475 -6.341 5.035 0.050 -0.141 -0.016 -0.0021 -0.0110 0.0010 -0.0007
H14 3.245 -5.049 7.669 0.117 0.230 -0.134 0.0486 -0.0087 0.0310 0.0002
H15 -0.191 -4.716 7.852 0.011 0.059 0.181 0.0291 -0.0260 -0.0164 0.0021
H16 -2.188 -1.600 4.687 0.011 0.125 0.199 0.0484 -0.0152 -0.0429 0.0050
H17 -2.012 -5.213 1.363 -0.146 -0.106 -0.141 0.0472 0.0486 -0.0113 0.0052
H18 1.472 -4.447 1.106 0.104 -0.056 0.066 -0.0179 0.0121 -0.0313 0.0023
H19 -0.536 -3.030 -2.937 -0.162 0.109 0.021 0.0209 -0.0431 -0.0719 0.0048
H20 -2.902 -1.687 -1.576 0.195 0.164 -0.052 -0.1766 0.0363 -0.0073 0.0141
H21 2.167 0.015 -0.737 -0.122 -0.017 0.098 0.1000 -0.0218 0.0095 0.0054
H22 2.927 0.980 -5.243 0.094 -0.169 -0.031 -0.0160 0.0284 -0.0094 0.0030
H23 -0.009 -0.017 -6.014 0.163 0.002 0.070 -0.0006 0.0219 -0.0153 0.0006
H24 0.689 3.364 -6.821 0.039 0.227 -0.052 0.0065 -0.0003 -0.0151 -0.0005
H25 -4.331 1.395 -4.106 -0.239 -0.094 -0.284 0.0179 0.0352 0.0277 0.0077
H26 -3.202 4.722 -4.428 0.041 0.095 0.092 -0.0104 -0.0219 0.0099 0.0008
H27 -4.008 3.780 -1.555 -0.131 0.025 -0.178 -0.0426 0.0274 0.0960 0.0054
H28 0.462 5.737 -0.187 0.051 0.092 0.067 -0.0144 0.0070 0.0206 -0.0006
H29 0.961 6.265 -3.280 -0.068 -0.072 0.173 -0.0125 0.0824 -0.0822 0.0097
H30 3.292 4.774 -1.591 0.106 0.290 0.110 -0.0149 0.0000 -0.0051 0.0011
H31 -2.373 1.617 1.709 0.039 -0.222 -0.199 -0.2218 0.0861 -0.0054 0.0133
H32 0.645 2.587 2.947 -0.112 0.237 0.168 -0.0468 -0.0444 -0.0364 0.0057

Sum of the work: 0.3125 hartree. Energy above the relaxed shape: 0.3179 hartree